Calculated enthalpies of isomers (gas phase, 298.15 K):

**C11H17F3OS (±0.3 kcal/mol)**

isomer: relative enthalpy (kcal/mol)
- CO[C@@H]1CC[C@@]2(CC(F)(F)F)SCC[C@H]2C1: 0.0
- CO[C@@H]1CC[C@]2(CC(F)(F)F)SCC[C@@H]2C1: 0.2
- CO[C@@H]1CC[C@]2(CC(F)(F)F)SCC[C@H]2C1: 2.9
- CO[C@@H]1CC[C@@]2(CC(F)(F)F)SCC[C@@H]2C1: 3.0

**C15H16N2O2S2 (±0.9 kcal/mol)**

- O=S(=O)(Nc1ccncc1)c1cccc2c1SCCCC2: 0.0
- C=C(SC)c1cc(Cc2ncccc2S(C)(=O)=O)ccn1: 17.0

**C8H11FO3 (±0.2 kcal/mol)**

- O[C@H](CF)[C@@H](O)Cc1ccco1: 0.0
- O[C@@H](CF)[C@@H](O)Cc1ccco1: 0.0

**C9H15NO4 (±0.2 kcal/mol)**

- O=C(O)OC[C@@H]1CO[C@H]2NCCC[C@@H]12: 0.0
- O=C(O)OC[C@@H]1CO[C@@H]2NCCC[C@H]12: 3.2
- O=C(O)OC[C@@H]1CO[C@@H]2NCCC[C@@H]12: 4.3
- O=C(O)OC[C@@H]1CO[C@H]2NCCC[C@H]12: 5.4